Calculated conformers of CNc1ccc2cnccc2c1 (gas phase, atoms numbered as in the SMILES, hydrogens last, ±0.004 eV)

conformer	shape	relative energy (eV)
1	C1-N2-C3-C4 -168°	0.000
2	C1-N2-C3-C4 19°	0.059